**Reaction enthalpies from bond strengths, calculated (isolated molecules, 298.15 K, bond dissociation enthalpies in kcal/mol, ±0.6 kcal/mol)**

NC(=O)c1ccc2cccc(C(F)(F)F)c2c1 + chloromethane, CCl → CNC(=O)c1ccc2cccc(C(F)(F)F)c2c1 + hydrogen chloride, Cl; broken N-H in NC(=O)c1ccc2cccc(C(F)(F)F)c2c1 111.0, C-Cl in chloromethane, CCl 83.6; formed N-C in CNC(=O)c1ccc2cccc(C(F)(F)F)c2c1 93.9, H-Cl in hydrogen chloride, Cl 103.0; ΔH 194.6 - 196.9 = -2.3 kcal/mol

NC(=O)c1ccc2cccc(CO)c2c1 + hydrogen fluoride, F → OCF + NC(=O)c1ccc2ccccc2c1; broken C-C in NC(=O)c1ccc2cccc(CO)c2c1 100.3, F-H in hydrogen fluoride, F 136.3; formed C-F in OCF 116.6, C-H in NC(=O)c1ccc2ccccc2c1 113.1; ΔH 236.6 - 229.7 = 6.9 kcal/mol